A relaxed molecule, calculated positions (Å). Atoms in the order of the SMILES, hydrogens last

22
C9H11NO
N -5.929 1.177 -0.835
C -4.809 1.313 -1.101
C -3.436 1.490 -1.440
C -2.445 0.959 -0.699
C -1.048 1.119 -1.011
C -0.069 0.589 -0.249
C 1.336 0.730 -0.562
C 2.349 0.250 0.178
C 2.226 -0.503 1.468
C 2.214 -2.009 1.271
O 0.990 -2.346 0.636
H -3.225 2.073 -2.327
H -2.698 0.382 0.182
H -0.792 1.688 -1.898
H -0.343 0.005 0.620
H 1.573 1.260 -1.478
H 3.357 0.400 -0.192
H 3.069 -0.251 2.113
H 1.318 -0.225 2.004
H 2.291 -2.505 2.243
H 3.068 -2.315 0.659
H 1.003 -3.279 0.417

Bonds of each atom but hydrogen, with their lengths:
N1: C2 1.159
C2: N1 1.159, C3 1.425
C3: C2 1.425, C4 1.347, H12 1.082
C4: C3 1.347, C5 1.440, H13 1.083
C5: C4 1.440, C6 1.349, H14 1.084
C6: C5 1.349, C7 1.446, H15 1.082
C7: C6 1.446, C8 1.343, H16 1.084
C8: C7 1.343, C9 1.499, H17 1.084
C9: C8 1.499, C10 1.519, H18 1.091, H19 1.090
C10: C9 1.519, O11 1.419, H20 1.094, H21 1.094
O11: C10 1.419, H22 0.958

Double bonds: C3=C4, C5=C6, C7=C8
Triple bond: N1#C2

SMILES: N#C/C=C/C=C/C=C\CCO